## Computed effects of one substituent (gas phase)

### Length of the C=O bond

substituent: molecule | length of the C=O bond (Å)
mercapto: Nc1ccc(CC(=O)S)cc1 | 1.202
H: Nc1ccc(CC=O)cc1 | 1.207
acetyl: CC(=O)C(=O)Cc1ccc(N)cc1 | 1.211
allyl: C=CCC(=O)Cc1ccc(N)cc1 | 1.211
propynyl: CC#CC(=O)Cc1ccc(N)cc1 | 1.213
hydroxymethyl: Nc1ccc(CC(=O)CO)cc1 | 1.213
phenyl: Nc1ccc(CC(=O)c2ccccc2)cc1 | 1.216
vinyl: C=CC(=O)Cc1ccc(N)cc1 | 1.217

### Length of the N-S bond

substituent: molecule | length of the N-S bond (Å)
carbamoyl: NC(=O)c1cccc(S(=O)(=O)NCC(F)(F)F)c1 | 1.628
acetyl: CC(=O)c1cccc(S(=O)(=O)NCC(F)(F)F)c1 | 1.628
mercapto: O=S(=O)(NCC(F)(F)F)c1cccc(S)c1 | 1.630
H: O=S(=O)(NCC(F)(F)F)c1ccccc1 | 1.630
ethyl: CCc1cccc(S(=O)(=O)NCC(F)(F)F)c1 | 1.631
methoxy: COc1cccc(S(=O)(=O)NCC(F)(F)F)c1 | 1.632
methylthio: CSc1cccc(S(=O)(=O)NCC(F)(F)F)c1 | 1.642
isopropyl: CC(C)c1cccc(S(=O)(=O)NCC(F)(F)F)c1 | 1.643